A relaxed molecule, calculated positions (Å). Atoms in the order of the SMILES, hydrogens last

**COC(O)(CCC(=O)O)OC**

Positions:
C1 -0.204 -2.508 -0.858
O2 -0.146 -1.088 -0.962
C3 0.450 -0.456 0.123
O4 -0.213 -0.721 1.316
C5 0.492 1.040 -0.223
C6 -0.716 1.580 -0.974
C7 -1.990 1.635 -0.187
O8 -2.179 1.173 0.914
O9 -2.959 2.282 -0.851
O10 1.738 -0.986 0.238
C11 2.482 -0.542 1.360
H12 0.788 -2.942 -0.953
H13 -0.644 -2.804 0.092
H14 -0.834 -2.840 -1.676
H15 -0.977 -0.126 1.363
H16 1.365 1.183 -0.858
H17 0.651 1.604 0.696
H18 -0.519 2.593 -1.327
H19 -0.914 0.976 -1.859
H20 -3.744 2.257 -0.290
H21 2.689 0.529 1.304
H22 1.962 -0.763 2.289
H23 3.423 -1.082 1.325